Bond strengths (computed, isolated molecules, 298.15 K, some bonds left out, from a machine-learned potential, ±2 kJ/mol):

**O=[N+]([O-])C=CCCl**

{"bond": "C-C", "radicals_formed": "[CH]=C[N+](=O)[O-] + [CH2]Cl", "bond_dissociation_enthalpy_kj_per_mol": 423}
{"bond": "C-Cl", "radicals_formed": "[CH2]C=C[N+](=O)[O-] + chlorine atom, [Cl]", "bond_dissociation_enthalpy_kj_per_mol": 279}
{"bond": "C-H", "radicals_formed": "O=[N+]([O-])[C]=CCCl + hydrogen atom, [H]", "bond_dissociation_enthalpy_kj_per_mol": 492}
{"bond": "C-H", "radicals_formed": "O=[N+]([O-])C=[C]CCl + hydrogen atom, [H]", "bond_dissociation_enthalpy_kj_per_mol": 467}
{"bond": "C-H", "radicals_formed": "O=[N+]([O-])C=C[CH]Cl + hydrogen atom, [H]", "bond_dissociation_enthalpy_kj_per_mol": 344}
{"bond": "C-N", "radicals_formed": "O=[N+][O-] + [CH]=CCCl", "bond_dissociation_enthalpy_kj_per_mol": 297}

**C=CCNC(=O)C(C=C)Cc1ccccc1**

{"bond": "C-C", "radicals_formed": "vinyl radical, [CH]=C + [CH2]NC(=O)C(C=C)Cc1ccccc1", "bond_dissociation_enthalpy_kj_per_mol": 396}
{"bond": "C-N", "radicals_formed": "allyl radical, [CH2]C=C + C=CC(Cc1ccccc1)C([NH])=O", "bond_dissociation_enthalpy_kj_per_mol": 350}
{"bond": "C-N", "radicals_formed": "C=CC[NH] + C=CC([C]=O)Cc1ccccc1", "bond_dissociation_enthalpy_kj_per_mol": 417}
{"bond": "C-C", "radicals_formed": "C=CCN[C]=O + C=C[CH]Cc1ccccc1", "bond_dissociation_enthalpy_kj_per_mol": 315}
{"bond": "C-C", "radicals_formed": "C=CCNC(=O)[CH]Cc1ccccc1 + vinyl radical, [CH]=C", "bond_dissociation_enthalpy_kj_per_mol": 402}
{"bond": "C-C", "radicals_formed": "C=C[CH]C(=O)NCC=C + benzyl radical, [CH2]c1ccccc1", "bond_dissociation_enthalpy_kj_per_mol": 265}
{"bond": "C-C", "radicals_formed": "[CH2]C(C=C)C(=O)NCC=C + phenyl radical, [c]1ccccc1", "bond_dissociation_enthalpy_kj_per_mol": 443}
{"bond": "C-H", "radicals_formed": "[CH]=CCNC(=O)C(C=C)Cc1ccccc1 + hydrogen atom, [H]", "bond_dissociation_enthalpy_kj_per_mol": 468}
{"bond": "C-H", "radicals_formed": "C=[C]CNC(=O)C(C=C)Cc1ccccc1 + hydrogen atom, [H]", "bond_dissociation_enthalpy_kj_per_mol": 460}
{"bond": "C-H", "radicals_formed": "C=C[CH]NC(=O)C(C=C)Cc1ccccc1 + hydrogen atom, [H]", "bond_dissociation_enthalpy_kj_per_mol": 348}
{"bond": "N-H", "radicals_formed": "C=CC[N]C(=O)C(C=C)Cc1ccccc1 + hydrogen atom, [H]", "bond_dissociation_enthalpy_kj_per_mol": 453}
{"bond": "C-H", "radicals_formed": "C=CCNC(=O)[C](C=C)Cc1ccccc1 + hydrogen atom, [H]", "bond_dissociation_enthalpy_kj_per_mol": 359}
{"bond": "C-H", "radicals_formed": "C=[C]C(Cc1ccccc1)C(=O)NCC=C + hydrogen atom, [H]", "bond_dissociation_enthalpy_kj_per_mol": 461}
{"bond": "C-H", "radicals_formed": "[CH]=CC(Cc1ccccc1)C(=O)NCC=C + hydrogen atom, [H]", "bond_dissociation_enthalpy_kj_per_mol": 467}
{"bond": "C-H", "radicals_formed": "C=CCNC(=O)C([CH]c1ccccc1)C=C + hydrogen atom, [H]", "bond_dissociation_enthalpy_kj_per_mol": 389}
{"bond": "C-H", "radicals_formed": "C=CCNC(=O)C(C=C)Cc1[c]cccc1 + hydrogen atom, [H]", "bond_dissociation_enthalpy_kj_per_mol": 473}
{"bond": "C-H", "radicals_formed": "C=CCNC(=O)C(C=C)Cc1c[c]ccc1 + hydrogen atom, [H]", "bond_dissociation_enthalpy_kj_per_mol": 471}
{"bond": "C-H", "radicals_formed": "C=CCNC(=O)C(C=C)Cc1cc[c]cc1 + hydrogen atom, [H]", "bond_dissociation_enthalpy_kj_per_mol": 472}

**Cc1ccc2ccc(C(N)=O)nc2c1**

{"bond": "C-C", "radicals_formed": "methyl radical, [CH3] + NC(=O)c1ccc2cc[c]cc2n1", "bond_dissociation_enthalpy_kj_per_mol": 435}
{"bond": "C-C", "radicals_formed": "Cc1ccc2cc[c]nc2c1 + N[C]=O", "bond_dissociation_enthalpy_kj_per_mol": 414}
{"bond": "C-N", "radicals_formed": "Cc1ccc2ccc([C]=O)nc2c1 + amino radical, [NH2]", "bond_dissociation_enthalpy_kj_per_mol": 438}
{"bond": "C-H", "radicals_formed": "[CH2]c1ccc2ccc(C(N)=O)nc2c1 + hydrogen atom, [H]", "bond_dissociation_enthalpy_kj_per_mol": 374}
{"bond": "C-H", "radicals_formed": "Cc1[c]cc2ccc(C(N)=O)nc2c1 + hydrogen atom, [H]", "bond_dissociation_enthalpy_kj_per_mol": 472}
{"bond": "C-H", "radicals_formed": "Cc1c[c]c2ccc(C(N)=O)nc2c1 + hydrogen atom, [H]", "bond_dissociation_enthalpy_kj_per_mol": 473}
{"bond": "C-H", "radicals_formed": "Cc1ccc2[c]cc(C(N)=O)nc2c1 + hydrogen atom, [H]", "bond_dissociation_enthalpy_kj_per_mol": 471}
{"bond": "C-H", "radicals_formed": "Cc1ccc2c[c]c(C(N)=O)nc2c1 + hydrogen atom, [H]", "bond_dissociation_enthalpy_kj_per_mol": 484}
{"bond": "C-H", "radicals_formed": "Cc1[c]c2nc(C(N)=O)ccc2cc1 + hydrogen atom, [H]", "bond_dissociation_enthalpy_kj_per_mol": 480}